Bond dissociation enthalpy by substituent, calculated (gas phase, 298.15 K, ±2 kJ/mol)

substituent: molecule; product; bond dissociation enthalpy (kJ/mol)
phenyl: OCc1cccc(-c2ccccc2)c1; OCc1[c]ccc(-c2ccccc2)c1 + [H]; 469.5
H: OCc1ccccc1; OCc1[c]cccc1 + [H]; 471.3
acetyl: CC(=O)c1cccc(CO)c1; CC(=O)c1cc[c]c(CO)c1 + [H]; 472.0
aminomethyl: NCc1cccc(CO)c1; NCc1cc[c]c(CO)c1 + [H]; 472.2
carbamoyl: NC(=O)c1cccc(CO)c1; NC(=O)c1cc[c]c(CO)c1 + [H]; 472.4
hydroxymethyl: OCc1cccc(CO)c1; OCc1[c]ccc(CO)c1 + [H]; 472.4
vinyl: C=Cc1cccc(CO)c1; C=Cc1cc[c]c(CO)c1 + [H]; 472.5
isopropyl: CC(C)c1cccc(CO)c1; CC(C)c1cc[c]c(CO)c1 + [H]; 472.6
ethyl: CCc1cccc(CO)c1; CCc1cc[c]c(CO)c1 + [H]; 472.7
benzyl: OCc1cccc(Cc2ccccc2)c1; OCc1[c]ccc(Cc2ccccc2)c1 + [H]; 472.7
methylsulfonyl: CS(=O)(=O)c1cccc(CO)c1; CS(=O)(=O)c1cc[c]c(CO)c1 + [H]; 472.7
methoxycarbonyl: COC(=O)c1cccc(CO)c1; COC(=O)c1cc[c]c(CO)c1 + [H]; 472.8
trifluoromethyl: OCc1cccc(C(F)(F)F)c1; OCc1[c]ccc(C(F)(F)F)c1 + [H]; 472.8
cyano: N#Cc1cccc(CO)c1; N#Cc1cc[c]c(CO)c1 + [H]; 472.8
tert-butyl: CC(C)(C)c1cccc(CO)c1; CC(C)(C)c1cc[c]c(CO)c1 + [H]; 472.9
formyl: O=Cc1cccc(CO)c1; O=Cc1cc[c]c(CO)c1 + [H]; 473.1
acetoxy: CC(=O)Oc1cccc(CO)c1; CC(=O)Oc1cc[c]c(CO)c1 + [H]; 473.2
cyclopropyl: OCc1cccc(C2CC2)c1; OCc1[c]ccc(C2CC2)c1 + [H]; 473.2
methyl: Cc1cccc(CO)c1; Cc1cc[c]c(CO)c1 + [H]; 473.4
bromo: OCc1cccc(Br)c1; OCc1[c]ccc(Br)c1 + [H]; 474.0
chloro: OCc1cccc(Cl)c1; OCc1[c]ccc(Cl)c1 + [H]; 474.2
carboxy: O=C(O)c1cccc(CO)c1; O=C(O)c1cc[c]c(CO)c1 + [H]; 474.4
mercapto: OCc1cccc(S)c1; OCc1[c]ccc(S)c1 + [H]; 474.5
methylthio: CSc1cccc(CO)c1; CSc1cc[c]c(CO)c1 + [H]; 474.5
acetamido: CC(=O)Nc1cccc(CO)c1; CC(=O)Nc1cc[c]c(CO)c1 + [H]; 474.6
ethynyl: C#Cc1cccc(CO)c1; C#Cc1cc[c]c(CO)c1 + [H]; 474.9
nitro: O=[N+]([O-])c1cccc(CO)c1; O=[N+]([O-])c1cc[c]c(CO)c1 + [H]; 475.1
methoxy: COc1cccc(CO)c1; COc1cc[c]c(CO)c1 + [H]; 475.8
amino: Nc1cccc(CO)c1; Nc1cc[c]c(CO)c1 + [H]; 475.9
hydroxy: OCc1cccc(O)c1; OCc1[c]ccc(O)c1 + [H]; 475.9
dimethylamino: CN(C)c1cccc(CO)c1; CN(C)c1cc[c]c(CO)c1 + [H]; 476.2
fluoro: OCc1cccc(F)c1; OCc1[c]ccc(F)c1 + [H]; 478.8